## Conformers, computed (gas phase, atoms numbered as in the SMILES, hydrogens last, ±0.4 kJ/mol)

### C[C@@H](O)C[C@H]1C[C@@](N)(C(F)(F)F)[C@H](Cl)N1

conformer	shape	relative energy (kJ/mol)
1	C1-C2-O3-H20 -178°; C1-C2-C4-C5 -56°; C2-C4-C5-C6 180°; C6-C7-N8-H26 -56°; C6-C7-C9-F10 64°; hydrogen bond N15-H···O3 2.27 Å	0.0
2	C1-C2-O3-H20 179°; C1-C2-C4-C5 173°; C2-C4-C5-C6 -64°; C6-C7-N8-H26 -65°; C6-C7-C9-F10 169°; hydrogen bond O3-H···N15 2.11 Å	1.0
3	C1-C2-O3-H20 -51°; C1-C2-C4-C5 -172°; C2-C4-C5-C6 -169°; C6-C7-N8-H26 -177°; C6-C7-C9-F10 179°	1.2
4	C1-C2-O3-H20 163°; C1-C2-C4-C5 169°; C2-C4-C5-C6 -73°; C6-C7-N8-H26 -175°; C6-C7-C9-F10 -59°; hydrogen bond O3-H···N15 1.95 Å	3.9
5	C1-C2-O3-H20 -53°; C1-C2-C4-C5 179°; C2-C4-C5-C6 78°; C6-C7-N8-H26 55°; C6-C7-C9-F10 -76°	5.3

### c1nnc2c(n1)CN[C@@H]1CCOC[C@@H]21

conformer	shape	relative energy (kJ/mol)
1	N8 on C9 equatorial; C4 on C14 equatorial	0.0
2	differs in other angles	21.4

### c1nnc2c(n1)CN[C@@H]1CCOC[C@H]21

conformer	shape	relative energy (kJ/mol)
1	N8 on C9 equatorial; C4 on C14 axial	0.0
2	hydrogen bond N8-H···O12 2.30 Å	9.9
3	differs in other angles	15.7

### CS(=O)(=O)COCc1ccc(Cl)cc1

conformer	shape	relative energy (kJ/mol)
1	C1-S2-C5-O6 -56°; S2-C5-O6-C7 -79°; C5-O6-C7-C8 -55°; O6-C7-C8-C9 109°	0.0
2	C1-S2-C5-O6 58°; S2-C5-O6-C7 88°; C5-O6-C7-C8 -151°; O6-C7-C8-C9 83°	3.5
3	C1-S2-C5-O6 -60°; S2-C5-O6-C7 -89°; C5-O6-C7-C8 167°; O6-C7-C8-C9 76°	4.6
4	C1-S2-C5-O6 60°; S2-C5-O6-C7 86°; C5-O6-C7-C8 176°; O6-C7-C8-C9 -57°	5.3

### CO[C@@]1(S(C)(=O)=O)CC[C@@H](C(N)=O)C[C@@H]1OC(=O)c1cc[nH]c1

conformer	shape	relative energy (kJ/mol)
1	C1-O2-C3-S4 -81°; O2-C3-S4-C5 -53°; C9-C10-C11-N12 -137°; C10-C11-N12-H35 -173°; C14-C15-O16-C17 128°; O2 on C3 axial; S4 on C3 equatorial; C11 on C10 equatorial; O16 on C15 axial	0.0
2	C1-O2-C3-S4 -84°; O2-C3-S4-C5 -66°; C9-C10-C11-N12 -143°; C10-C11-N12-H35 -4°; C14-C15-O16-C17 86°; O2 on C3 axial; S4 on C3 equatorial; C11 on C10 equatorial; O16 on C15 axial	2.8
3	C1-O2-C3-S4 65°; O2-C3-S4-C5 -93°; C9-C10-C11-N12 -108°; C10-C11-N12-H35 0°; C14-C15-O16-C17 85°; O2 on C3 axial; S4 on C3 equatorial; C11 on C10 equatorial; O16 on C15 axial	16.4
4	C1-O2-C3-S4 62°; O2-C3-S4-C5 154°; C9-C10-C11-N12 64°; C10-C11-N12-H35 -175°; C14-C15-O16-C17 88°; O2 on C3 axial; S4 on C3 equatorial; C11 on C10 equatorial; O16 on C15 axial	16.8

### CO[C@@]1(S(C)(=O)=O)CC[C@H](C(N)=O)C[C@@H]1OC(=O)c1cc[nH]c1

conformer	shape	relative energy (kJ/mol)
1	C1-O2-C3-S4 85°; O2-C3-S4-C5 65°; C9-C10-C11-N12 170°; C10-C11-N12-H35 172°; C14-C15-O16-C17 89°; O2 on C3 equatorial; S4 on C3 axial; C11 on C10 equatorial; O16 on C15 equatorial	0.0
2	C1-O2-C3-S4 85°; O2-C3-S4-C5 64°; C9-C10-C11-N12 171°; C10-C11-N12-H35 11°; C14-C15-O16-C17 88°; O2 on C3 equatorial; S4 on C3 axial; C11 on C10 equatorial; O16 on C15 equatorial	4.2
3	C1-O2-C3-S4 -83°; O2-C3-S4-C5 -48°; C9-C10-C11-N12 75°; C10-C11-N12-H35 -176°; C14-C15-O16-C17 85°; O2 on C3 equatorial; S4 on C3 axial; C11 on C10 equatorial; O16 on C15 equatorial	4.5
4	C1-O2-C3-S4 -79°; O2-C3-S4-C5 -39°; C9-C10-C11-N12 164°; C10-C11-N12-H35 172°; C14-C15-O16-C17 81°	11.9